Conformers, computed (gas phase, atoms numbered as in the SMILES, hydrogens last, from a machine-learned potential, ±0.4 kJ/mol):

C=C/C=C\C(=O)OCc1ccncc1:

conformer	shape	relative energy (kJ/mol)
1	C1-C2-C3-C4 -179°; C3-C4-C5-O6 -2°; C4-C5-O7-C8 180°; C5-O7-C8-C9 -87°; O7-C8-C9-C10 -85°	0.0
2	C1-C2-C3-C4 180°; C3-C4-C5-O6 0°; C4-C5-O7-C8 180°; C5-O7-C8-C9 180°; O7-C8-C9-C10 90°	2.6
3	C1-C2-C3-C4 -179°; C3-C4-C5-O6 179°; C4-C5-O7-C8 -179°; C5-O7-C8-C9 83°; O7-C8-C9-C10 -101°	6.6
4	C1-C2-C3-C4 179°; C3-C4-C5-O6 -175°; C4-C5-O7-C8 -180°; C5-O7-C8-C9 -174°; O7-C8-C9-C10 49°	6.7
5	C1-C2-C3-C4 -180°; C3-C4-C5-O6 -178°; C4-C5-O7-C8 180°; C5-O7-C8-C9 -180°; O7-C8-C9-C10 -99°	7.6

C=CC/C=C/C(=O)OC:

conformer	shape	relative energy (kJ/mol)
1	C1-C2-C3-C4 114°; C2-C3-C4-C5 -8°; C4-C5-C6-O7 0°; C5-C6-O8-C9 -179°	0.0
2	C1-C2-C3-C4 -118°; C2-C3-C4-C5 -116°; C4-C5-C6-O7 1°; C5-C6-O8-C9 -180°	0.6
3	C1-C2-C3-C4 -9°; C2-C3-C4-C5 118°; C4-C5-C6-O7 0°; C5-C6-O8-C9 -180°	0.7
4	C1-C2-C3-C4 -121°; C2-C3-C4-C5 120°; C4-C5-C6-O7 -2°; C5-C6-O8-C9 -180°	1.6
5	C1-C2-C3-C4 117°; C2-C3-C4-C5 116°; C4-C5-C6-O7 180°; C5-C6-O8-C9 -180°	2.7

C=CC/C=C\C(=O)OC:

conformer	shape	relative energy (kJ/mol)
1	C1-C2-C3-C4 -114°; C2-C3-C4-C5 -89°; C4-C5-C6-O7 10°; C5-C6-O8-C9 -179°	0.0
2	C1-C2-C3-C4 114°; C2-C3-C4-C5 98°; C4-C5-C6-O7 -11°; C5-C6-O8-C9 -179°	0.2
3	C1-C2-C3-C4 -13°; C2-C3-C4-C5 116°; C4-C5-C6-O7 2°; C5-C6-O8-C9 180°	1.6
4	C1-C2-C3-C4 -115°; C2-C3-C4-C5 105°; C4-C5-C6-O7 -3°; C5-C6-O8-C9 179°	2.2
5	C1-C2-C3-C4 -116°; C2-C3-C4-C5 -94°; C4-C5-C6-O7 -166°; C5-C6-O8-C9 180°	6.4

C=CC/C=C\C(=O)OCB(O)O:

conformer	shape	relative energy (kJ/mol)
1	C1-C2-C3-C4 -115°; C2-C3-C4-C5 -89°; C4-C5-C6-O7 7°; C5-C6-O8-C9 175°; C6-O8-C9-B10 73°; hydrogen bond O11-H···O7 1.88 Å	0.0
2	C1-C2-C3-C4 114°; C2-C3-C4-C5 91°; C4-C5-C6-O7 -10°; C5-C6-O8-C9 180°; C6-O8-C9-B10 51°	9.0
3	C1-C2-C3-C4 117°; C2-C3-C4-C5 80°; C4-C5-C6-O7 -169°; C5-C6-O8-C9 -176°; C6-O8-C9-B10 56°	23.0
4	C1-C2-C3-C4 114°; C2-C3-C4-C5 94°; C4-C5-C6-O7 167°; C5-C6-O8-C9 179°; C6-O8-C9-B10 -171°	28.6